## Electron affinities of radicals, calculated (isolated molecules, 298.15 K, ±0.5 kcal/mol)

radical	anion	electron affinity (kcal/mol)
[O]Cc1ccnc(F)c1	[O-]Cc1ccnc(F)c1	59.4
[O]Cc1ccnc(S)c1	[O-]Cc1ccnc(S)c1	58.0
OCc1ccnc([S])c1	OCc1ccnc([S-])c1	63.0
[O]c1ccnc(Br)c1	[O-]c1ccnc(Br)c1	78.7
[O]c1ccnc(C(F)(F)F)c1	[O-]c1ccnc(C(F)(F)F)c1	80.4
[O]c1ccnc(C2CC2)c1	[O-]c1ccnc(C2CC2)c1	68.3
[O]c1ccnc(F)c1	[O-]c1ccnc(F)c1	76.0